# Tautomers (computed, isolated molecules, 298.15 K, machine-learned potential, ±2 kJ/mol)

{"tautomer_a": "C#CC1CCN(NC(C)=O)C1", "tautomer_b": "C#CC1CCN(NC(=C)O)C1", "delta_h_a_to_b_kj_per_mol": 93.4, "delta_g_a_to_b_kj_per_mol": 95.8}
{"tautomer_a": "C#CC1CCN(NC(C)=O)C1", "tautomer_b": "C#CC1CCN(N=C(C)O)C1", "delta_h_a_to_b_kj_per_mol": 18.2, "delta_g_a_to_b_kj_per_mol": 20.4}
{"tautomer_a": "C#CN1CCC(C(=O)O)C1", "tautomer_b": "C#CN1CCC(=C(O)O)C1", "delta_h_a_to_b_kj_per_mol": 102.6, "delta_g_a_to_b_kj_per_mol": 99.8}